Conformers (calculated, gas phase, atoms numbered as in the SMILES, hydrogens last, ±0.4 kJ/mol)

**N#C[C@H](C=O)Cc1ccccc1**

{"conformer": "1", "shape": "C2-C3-C4-O5 -140°; C2-C3-C6-C7 -66°; C3-C6-C7-C8 -87°", "delta_e_kj_per_mol": 0.00}
{"conformer": "2", "shape": "C2-C3-C4-O5 169°; C2-C3-C6-C7 63°; C3-C6-C7-C8 92°", "delta_e_kj_per_mol": 0.44}
{"conformer": "3", "shape": "C2-C3-C4-O5 122°; C2-C3-C6-C7 -178°; C3-C6-C7-C8 -101°", "delta_e_kj_per_mol": 4.26}
{"conformer": "4", "shape": "C2-C3-C4-O5 -6°; C2-C3-C6-C7 -68°; C3-C6-C7-C8 -93°", "delta_e_kj_per_mol": 5.53}
{"conformer": "5", "shape": "C2-C3-C4-O5 3°; C2-C3-C6-C7 67°; C3-C6-C7-C8 -80°", "delta_e_kj_per_mol": 6.23}

**CC(=O)Nc1ccnc(CO)n1**

{"conformer": "1", "shape": "C1-C2-N4-C5 178°; C2-N4-C5-C6 0°; N8-C9-C10-O11 1°; C9-C10-O11-H21 -1°; hydrogen bond O11-H···N8 2.01 Å", "delta_e_kj_per_mol": 0.00}
{"conformer": "2", "shape": "C1-C2-N4-C5 177°; C2-N4-C5-C6 0°; N8-C9-C10-O11 -180°; C9-C10-O11-H21 0°; hydrogen bond O11-H···N12 2.03 Å", "delta_e_kj_per_mol": 2.97}
{"conformer": "3", "shape": "C1-C2-N4-C5 0°; C2-N4-C5-C6 180°; N8-C9-C10-O11 0°; C9-C10-O11-H21 0°; hydrogen bond O11-H···N8 2.01 Å", "delta_e_kj_per_mol": 14.52}
{"conformer": "4", "shape": "C1-C2-N4-C5 -1°; C2-N4-C5-C6 -180°; N8-C9-C10-O11 180°; C9-C10-O11-H21 1°; hydrogen bond O11-H···N12 2.00 Å", "delta_e_kj_per_mol": 18.02}
{"conformer": "5", "shape": "C1-C2-N4-C5 0°; C2-N4-C5-C6 0°; N8-C9-C10-O11 0°; C9-C10-O11-H21 -1°; hydrogen bond O11-H···N8 2.01 Å", "delta_e_kj_per_mol": 19.57}

**CC(C)(CC#Cc1ccccc1)/C(=N/O)c1nc(Br)co1**

{"conformer": "1", "shape": "C1-C2-C4-C5 -76°; C1-C2-C13-N14 -4°; C13-N14-O15-H35 0°; C2-C13-C16-N17 -177°; hydrogen bond O15-H···N17 1.74 Å", "delta_e_kj_per_mol": 0.00}
{"conformer": "2", "shape": "C1-C2-C4-C5 -175°; C1-C2-C13-N14 21°; C13-N14-O15-H35 -8°; C2-C13-C16-N17 -158°; hydrogen bond O15-H···N17 1.75 Å", "delta_e_kj_per_mol": 2.90}
{"conformer": "3", "shape": "C1-C2-C4-C5 -166°; C1-C2-C13-N14 -99°; C13-N14-O15-H35 -178°; C2-C13-C16-N17 -38°", "delta_e_kj_per_mol": 2.95}
{"conformer": "4", "shape": "C1-C2-C4-C5 60°; C1-C2-C13-N14 119°; C13-N14-O15-H35 0°; C2-C13-C16-N17 180°; hydrogen bond O15-H···N17 1.74 Å", "delta_e_kj_per_mol": 4.54}
{"conformer": "5", "shape": "C1-C2-C4-C5 61°; C1-C2-C13-N14 2°; C13-N14-O15-H35 0°; C2-C13-C16-N17 179°; hydrogen bond O15-H···N17 1.74 Å", "delta_e_kj_per_mol": 6.82}